Heats of reaction (computed, gas phase, 298.15 K, machine-learned potential, ±3 kJ/mol)

reaction: type; reaction enthalpy (kJ/mol)
S=Cc1ccccc1 + C (methane) ⇌ C=S + Cc1ccccc1 (toluene): exchange of groups with methane; 49
S=Cc1ccco1 + O[N+](=O)[O-] (nitric acid) ⇌ O=[N+]([O-])c1coc(C=S)c1 + O (water): nitration of the aromatic ring with nitric acid; -105
S=Cc1ccncc1 + ClCl (chlorine) ⇌ S=Cc1ccncc1Cl + Cl (hydrogen chloride): chlorination of the aromatic ring; -114
C=C(C)C=[N+](C)[O-] + C=CC=C (1,3-butadiene) ⇌ C[N+]([O-])=CC1(C)CC=CCC1: Diels-Alder reaction with 1,3-butadiene; -149
CC(=O)C=[N+](C)[O-] + CN (methylamine) ⇌ CN=C(C)C=[N+](C)[O-] + O (water): imine formation with methylamine; -6
CC(=O)CC=[N+](C)[O-] + NO (hydroxylamine) ⇌ CC(CC=[N+](C)[O-])=NO + O (water): oxime formation; -45
CC(C)C=[N+](C)[O-] + C (methane) ⇌ CC (ethane) + CCC=[N+](C)[O-]: exchange of groups with methane; 17